A relaxed molecule: calculated positions (Å); atoms in no particular order

Positions:
C1 -0.505 -0.896 1.669
S2 -1.377 2.459 -0.548
C3 -1.361 0.348 1.786
H4 -0.562 2.357 0.510
Cl5 2.871 -0.082 -3.245
H6 -1.149 -1.770 1.579
C7 1.910 -0.339 -1.830
C8 2.338 0.172 -0.612
C9 1.559 -0.037 0.519
H10 -3.375 1.188 -0.710
H11 -0.967 -1.813 -0.861
C12 -2.505 1.213 -0.060
O13 -1.148 1.230 2.586
H14 0.096 -0.972 2.571
C15 -0.041 -1.259 -0.789
C16 0.726 -1.057 -1.929
C17 0.365 -0.754 0.445
N18 -2.438 0.372 0.890
H19 3.265 0.723 -0.555
H20 1.883 0.363 1.471
H21 0.414 -1.449 -2.886

Bonds of each atom but hydrogen, with their lengths:
C1: C3 1.515, H6 1.089, H14 1.087, C17 1.508
S2: H4 1.339, C12 1.750
C3: C1 1.515, O13 1.210, N18 1.401
Cl5: C7 1.730
C7: Cl5 1.730, C8 1.388, C16 1.388
C8: C7 1.388, C9 1.389, H19 1.080
C9: C8 1.389, C17 1.395, H20 1.082
C12: S2 1.750, H10 1.086, N18 1.271
O13: C3 1.210
C15: H11 1.081, C16 1.389, C17 1.394
C16: C7 1.388, C15 1.389, H21 1.080
C17: C1 1.508, C9 1.395, C15 1.394
N18: C3 1.401, C12 1.271

Double bonds: C3=O13, C12=N18
Aromatic bonds: C7:C8, C7:C16, C8:C9, C9:C17, C15:C16, C15:C17

N18=C12 Z: C3 and S2 on the same side

SMILES: O=C(Cc1ccc(Cl)cc1)/N=C\S

Atoms in the order of the SMILES: O13, C3, C1, C17, C9, C8, C7, Cl5, C16, C15, N18, C12, S2